Deprotonation enthalpy by substituent (calculated, isolated molecules, 298.15 K, ±0.6 kcal/mol):

substituent: molecule, product, deprotonation enthalpy (kcal/mol)
- phenoxy: CS(=O)CSCOc1ccccc1, CS(=O)[CH-]SCOc1ccccc1, 353.7
- 4-fluorophenyl: CS(=O)CSCc1ccc(F)cc1, CS(=O)[CH-]SCc1ccc(F)cc1, 355.1
- H: CSCS(C)=O, CS[CH-]S(C)=O, 361.8
- trifluoromethyl: CS(=O)CSCC(F)(F)F, CS(=O)[CH-]SCC(F)(F)F, 354.1
- chloromethyl: CS(=O)CSCCCl, CS(=O)[CH-]SCCCl, 352.9
- dihydroxyboryl: CS(=O)CSCB(O)O, CS(=O)[CH-]SCB(O)O, 351.3